## Calculated conformers (isolated molecules, atoms numbered as in the SMILES, hydrogens last, from a machine-learned potential, ±0.1 kcal/mol)

### C[Si](C)(C)c1ccnc(O)c1

conformer	shape	energy above the lowest (kcal/mol)
1	C1-Si2-C5-C6 180°; N8-C9-O10-H23 0°	0.00
2	C1-Si2-C5-C6 -120°; N8-C9-O10-H23 0°	0.14
3	C1-Si2-C5-C6 0°; N8-C9-O10-H23 180°	5.09

### NC[C@H]1C[N@]1CSc1cc(B(O)O)no1

conformer	shape	energy above the lowest (kcal/mol)
1	H16-N1-C2-C3 65°; N1-C2-C3-C4 -153°; C4-N5-C6-S7 -152°; N5-C6-S7-C8 -58°; C6-S7-C8-C9 -87°	0.00
2	H16-N1-C2-C3 -177°; N1-C2-C3-C4 -142°; C4-N5-C6-S7 88°; N5-C6-S7-C8 63°; C6-S7-C8-C9 -137°	0.05
3	H16-N1-C2-C3 178°; N1-C2-C3-C4 -152°; C4-N5-C6-S7 -161°; N5-C6-S7-C8 162°; C6-S7-C8-C9 -144°	1.60
4	H16-N1-C2-C3 67°; N1-C2-C3-C4 -143°; C4-N5-C6-S7 86°; N5-C6-S7-C8 63°; C6-S7-C8-C9 -138°	2.96
5	H16-N1-C2-C3 60°; N1-C2-C3-C4 -144°; C4-N5-C6-S7 -156°; N5-C6-S7-C8 92°; C6-S7-C8-C9 -98°	3.51

### CC[C@H]1C[C@](/C=N\c2nnno2)(OC(=O)c2nnnn2C)[C@@H]1NN

conformer	shape	energy above the lowest (kcal/mol)
1	C1-C2-C3-C4 -173°; C4-C5-C6-N7 -151°; C6-N7-C8-N9 100°; C4-C5-O13-C14 65°; C5-O13-C14-O15 2°	0.00
2	C1-C2-C3-C4 -174°; C4-C5-C6-N7 -94°; C6-N7-C8-N9 80°; C4-C5-O13-C14 -169°; C5-O13-C14-O15 -9°	4.05
3	C1-C2-C3-C4 67°; C4-C5-C6-N7 -82°; C6-N7-C8-N9 75°; C4-C5-O13-C14 -170°; C5-O13-C14-O15 -9°	5.77
4	C1-C2-C3-C4 -175°; C4-C5-C6-N7 -92°; C6-N7-C8-N9 -105°; C4-C5-O13-C14 -172°; C5-O13-C14-O15 -8°	5.98
5	C1-C2-C3-C4 -51°; C4-C5-C6-N7 -50°; C6-N7-C8-N9 -71°; C4-C5-O13-C14 -175°; C5-O13-C14-O15 -10°	7.38

### COC(=O)c1cc(F)[nH]n1

conformer	shape	energy above the lowest (kcal/mol)
1	C1-O2-C3-O4 1°; O2-C3-C5-C6 -179°	0.00
2	C1-O2-C3-O4 0°; O2-C3-C5-C6 0°	0.78
3	C1-O2-C3-O4 -169°; O2-C3-C5-C6 -165°	7.64

### O=C(O)CC(=O)c1ncon1

conformer	shape	energy above the lowest (kcal/mol)
1	O1-C2-O3-H12 0°; O1-C2-C4-C5 -7°; C2-C4-C5-O6 110°; C4-C5-C7-N8 171°	0.00
2	O1-C2-O3-H12 1°; O1-C2-C4-C5 10°; C2-C4-C5-O6 -116°; C4-C5-C7-N8 9°	0.54
3	O1-C2-O3-H12 0°; O1-C2-C4-C5 -158°; C2-C4-C5-O6 -115°; C4-C5-C7-N8 -176°	0.90
4	O1-C2-O3-H12 -1°; O1-C2-C4-C5 159°; C2-C4-C5-O6 119°; C4-C5-C7-N8 -1°	1.37
5	O1-C2-O3-H12 -179°; O1-C2-C4-C5 180°; C2-C4-C5-O6 -1°; C4-C5-C7-N8 -180°; hydrogen bond O3-H···O6 1.76 Å	1.38